## Effects of one substituent (computed, gas phase, 298.15 K, from a machine-learned potential, ±2 kJ/mol)

### Bond dissociation enthalpy

substituent: molecule; product; bond dissociation enthalpy (kJ/mol)
phenoxy: CC#CCC(=N)OCOc1ccccc1; CC#CC[C]=N + [O]COc1ccccc1; 411
propargyl: C#CCCOC(=N)CC#CC; C#CCC[O] + CC#CC[C]=N; 421
phenyl: CC#CCC(=N)OCc1ccccc1; CC#CC[C]=N + [O]Cc1ccccc1; 421
isopropenyl: C=C(C)COC(=N)CC#CC; C=C(C)C[O] + CC#CC[C]=N; 422
H: CC#CCC(=N)OC; CC#CC[C]=N + C[O]; 423
methyl: CC#CCC(=N)OCC; CC#CC[C]=N + CC[O]; 423
trifluoromethyl: CC#CCC(=N)OCC(F)(F)F; CC#CC[C]=N + [O]CC(F)(F)F; 426
hydroxymethyl: CC#CCC(=N)OCCO; CC#CC[C]=N + [O]CCO; 428
2-hydroxyethyl: CC#CCC(=N)OCCCO; CC#CC[C]=N + [O]CCCO; 437

propargyl: C#CCc1ccc(C(=C)C)cc1; C#CCc1c[c]c(C(=C)C)cc1 + [H]; 465
dimethylamino: C=C(C)c1ccc(N(C)C)cc1; C=C(C)c1[c]cc(N(C)C)cc1 + [H]; 465
trimethylsilyl: C=C(C)c1ccc([Si](C)(C)C)cc1; C=C(C)c1[c]cc([Si](C)(C)C)cc1 + [H]; 465
acetamido: C=C(C)c1ccc(NC(C)=O)cc1; C=C(C)c1[c]cc(NC(C)=O)cc1 + [H]; 468
carbamoyl: C=C(C)c1ccc(C(N)=O)cc1; C=C(C)c1[c]cc(C(N)=O)cc1 + [H]; 468
fluoro: C=C(C)c1ccc(F)cc1; C=C(C)c1[c]cc(F)cc1 + [H]; 468
cyano: C=C(C)c1ccc(C#N)cc1; C=C(C)c1[c]cc(C#N)cc1 + [H]; 471

### Proton affinity

substituent: molecule; product; proton affinity (kJ/mol)
nitro: CC(=O)N(C)C[N+](=O)[O-]; CC(=[OH+])N(C)C[N+](=O)[O-]; 853
cyano: CC(=O)N(C)CC#N; CC(=[OH+])N(C)CC#N; 863
fluoro: CC(=O)N(C)CF; CC(=[OH+])N(C)CF; 871
chloro: CC(=O)N(C)CCl; CC(=[OH+])N(C)CCl; 876
trifluoromethyl: CC(=O)N(C)CC(F)(F)F; CC(=[OH+])N(C)CC(F)(F)F; 877
difluoromethyl: CC(=O)N(C)CC(F)F; CC(=[OH+])N(C)CC(F)F; 890
mercapto: CC(=O)N(C)CS; CC(=[OH+])N(C)CS; 891
4-nitrophenyl: CC(=O)N(C)Cc1ccc([N+](=O)[O-])cc1; CC(=[OH+])N(C)Cc1ccc([N+](=O)[O-])cc1; 891
4-cyanophenyl: CC(=O)N(C)Cc1ccc(C#N)cc1; CC(=[OH+])N(C)Cc1ccc(C#N)cc1; 893
hydroxy: CC(=O)N(C)CO; CC(=[OH+])N(C)CO; 895
formyl: CC(=O)N(C)CC=O; CC(=[OH+])N(C)CC=O; 901
carboxy: CC(=O)N(C)CC(=O)O; CC(=[OH+])N(C)CC(=O)O; 903
ethynyl: C#CCN(C)C(C)=O; C#CCN(C)C(C)=[OH+]; 905
methylthio: CSCN(C)C(C)=O; CSCN(C)C(C)=[OH+]; 909
4-chlorophenyl: CC(=O)N(C)Cc1ccc(Cl)cc1; CC(=[OH+])N(C)Cc1ccc(Cl)cc1; 910
4-fluorophenyl: CC(=O)N(C)Cc1ccc(F)cc1; CC(=[OH+])N(C)Cc1ccc(F)cc1; 911
methoxy: COCN(C)C(C)=O; COCN(C)C(C)=[OH+]; 913
acetyl: CC(=O)CN(C)C(C)=O; CC(=O)CN(C)C(C)=[OH+]; 915
dihydroxyboryl: CC(=O)N(C)CB(O)O; CC(=[OH+])N(C)CB(O)O; 915
2-thienyl: CC(=O)N(C)Cc1cccs1; CC(=[OH+])N(C)Cc1cccs1; 917
propargyl: C#CCCN(C)C(C)=O; C#CCCN(C)C(C)=[OH+]; 919
methyl: CCN(C)C(C)=O; CCN(C)C(C)=[OH+]; 920
propynyl: CC#CCN(C)C(C)=O; CC#CCN(C)C(C)=[OH+]; 921
dimethylamino: CC(=O)N(C)CN(C)C; CC(=[OH+])N(C)CN(C)C; 921
cyclopropyl: CC(=O)N(C)CC1CC1; CC(=[OH+])N(C)CC1CC1; 923
carboxymethyl: CC(=O)N(C)CCC(=O)O; CC(=[OH+])N(C)CCC(=O)O; 924
tert-butyl: CC(=O)N(C)CC(C)(C)C; CC(=[OH+])N(C)CC(C)(C)C; 924
2-furyl: CC(=O)N(C)Cc1ccco1; CC(=[OH+])N(C)Cc1ccco1; 925
cyclobutyl: CC(=O)N(C)CC1CCC1; CC(=[OH+])N(C)CC1CCC1; 926
methylsulfinyl: CC(=O)N(C)CS(C)=O; CC(=[OH+])N(C)CS(C)=O; 927
carbamoyl: CC(=O)N(C)CC(N)=O; CC(=[OH+])N(C)CC(N)=O; 927
4-methylphenyl: CC(=O)N(C)Cc1ccc(C)cc1; CC(=[OH+])N(C)Cc1ccc(C)cc1; 930
oxiranyl: CC(=O)N(C)CC1CO1; CC(=[OH+])N(C)CC1CO1; 934
4-methoxyphenyl: COc1ccc(CN(C)C(C)=O)cc1; COc1ccc(CN(C)C(C)=[OH+])cc1; 934
benzyl: CC(=O)N(C)CCc1ccccc1; CC(=[OH+])N(C)CCc1ccccc1; 935
hydroxymethyl: CC(=O)N(C)CCO; CC(=[OH+])N(C)CCO; 937
4-aminophenyl: CC(=O)N(C)Cc1ccc(N)cc1; CC(=[OH+])N(C)Cc1ccc(N)cc1; 942
acetamido: CC(=O)NCN(C)C(C)=O; CC(=O)NCN(C)C(C)=[OH+]; 948
methoxymethyl: COCCN(C)C(C)=O; COCCN(C)C(C)=[OH+]; 951
2-oxopropyl: CC(=O)CCN(C)C(C)=O; CC(=O)CCN(C)C(C)=[OH+]; 952